**Geometry of C#C[C@H](O)C[C@@H]1CO1, C6H8O2 (calculated, isolated molecules, Å, at the energy minimum)**

16
C#C[C@H](O)C[C@@H]1CO1
H 0.352 -0.264 -3.210
H -0.733 0.985 2.116
O -1.605 -0.584 1.228
O -0.628 -0.942 -1.456
H -1.099 1.476 -0.275
C -0.176 0.990 0.044
H -1.523 -1.060 0.394
H 1.315 -0.331 -0.899
C -0.473 0.252 1.353
H 0.578 1.758 0.223
C 0.314 0.063 -1.029
H -1.025 0.796 -2.613
C -0.244 0.084 -2.378
H 2.542 -1.638 2.507
C 1.692 -1.095 2.175
C 0.712 -0.490 1.819

Rotational constants (GHz): 3.469, 1.453, 1.286